Acidities, computed (isolated molecules, 298.15 K, ±2 kJ/mol)

C#Cc1c[nH]c(CN)n1

| ion formed | atom | deprotonation enthalpy (kJ/mol) |
| --- | --- | --- |
| C#Cc1c[n-]c(CN)n1 | N | 1421.7 |
| [C-]#Cc1c[nH]c(CN)n1 | C | 1581.2 |

C#Cc1c[nH]c(CO)n1

| ion formed | atom | deprotonation enthalpy (kJ/mol) |
| --- | --- | --- |
| C#Cc1c[n-]c(CO)n1 | N | 1397.3 |
| C#Cc1c[nH]c(C[O-])n1 | O | 1487.2 |
| [C-]#Cc1c[nH]c(CO)n1 | C | 1562.0 |

C#Cc1c[nH]c(F)n1

| ion formed | atom | deprotonation enthalpy (kJ/mol) |
| --- | --- | --- |
| C#Cc1c[n-]c(F)n1 | N | 1385.2 |
| [C-]#Cc1c[nH]c(F)n1 | C | 1560.2 |

C#Cc1c[nH]c(O)n1

| ion formed | atom | deprotonation enthalpy (kJ/mol) |
| --- | --- | --- |
| C#Cc1c[nH]c([O-])n1 | O | 1415.8 |
| C#Cc1c[n-]c(O)n1 | N | 1417.9 |
| [C-]#Cc1c[nH]c(O)n1 | C | 1573.1 |